## Computed electron affinities of radicals (gas phase, 298.15 K, ±3 kJ/mol)

radical	anion	electron affinity (kJ/mol)
CC(C)(C)c1ccc2nc(C([NH])=O)[nH]c2c1	CC(C)(C)c1ccc2nc(C([NH-])=O)[nH]c2c1	323
CC(C)(C)c1ccc2c(c1)[N]C(C(N)=O)=N2	CC(C)(C)c1ccc2nc(C(N)=O)[n-]c2c1	340
CC(C)(C)c1ccc2nc([NH])[nH]c2c1	CC(C)(C)c1ccc2nc([NH-])[nH]c2c1	207
CC(C)(C)c1ccc2c(c1)[N]C(N)=N2	CC(C)(C)c1ccc2nc(N)[n-]c2c1	248